Enthalpies of isomers, computed (gas phase, 298.15 K, ±0.011 eV):

C13H17NO2:

isomer                                enthalpy above the lowest of these (eV)
CC[C@@]1(C(=O)O)C[C@@H]1N(C)c1ccccc1  0.042
CC[C@@]1(C(=O)O)C[C@H]1N(C)c1ccccc1   0.000

C10H17N:

isomer                  enthalpy above the lowest of these (eV)
CC(C)(C)/C=C\C=N/C1CC1  0.372
CC(C)(C)/C=C\C=N\C1CC1  0.210
CC(C)(C)/C=C/C=N\C1CC1  0.145
CC(C)(C)/C=C/C=N/C1CC1  0.000

C12H11NO2:

isomer                           enthalpy above the lowest of these (eV)
N#CC(=O)/C=C\[C@@H](O)Cc1ccccc1  0.116
N#CC(=O)/C=C/[C@@H](O)Cc1ccccc1  0.000